## Electron affinities of radicals (computed, isolated molecules, 298.15 K, ±0.5 kcal/mol)

radical,anion,electron affinity (kcal/mol)
c1ncc2c(n1)N=N[N]2,c1ncc2[n-]nnc2n1,97.7
[O]B(O)c1nn[nH]n1,[O-]B(O)c1nn[nH]n1,79.9
OB(O)C1=N[N]N=N1,OB(O)c1nn[n-]n1,93.0